## Conformers (calculated, isolated molecules, atoms numbered as in the SMILES, hydrogens last, ±0.1 kcal/mol)

### FC(F)(F)c1ccc(COC(=S)C[C@H]2CO2)cc1

conformer	shape	relative energy (kcal/mol)
1	F1-C2-C5-C6 -155°; C7-C8-C9-O10 143°; C8-C9-O10-C11 168°; C9-O10-C11-S12 5°; O10-C11-C13-C14 86°	0.00
2	F1-C2-C5-C6 -91°; C7-C8-C9-O10 124°; C8-C9-O10-C11 -81°; C9-O10-C11-S12 -6°; O10-C11-C13-C14 -91°	0.30
3	F1-C2-C5-C6 153°; C7-C8-C9-O10 -63°; C8-C9-O10-C11 -84°; C9-O10-C11-S12 -6°; O10-C11-C13-C14 -91°	0.34
4	F1-C2-C5-C6 144°; C7-C8-C9-O10 58°; C8-C9-O10-C11 -172°; C9-O10-C11-S12 -3°; O10-C11-C13-C14 -41°	0.70
5	F1-C2-C5-C6 -172°; C7-C8-C9-O10 65°; C8-C9-O10-C11 -176°; C9-O10-C11-S12 -2°; O10-C11-C13-C14 -78°	0.72

### CP(C)[C@H]1OCO[C@H]2NC[C@H](Cl)[C@@](CN)(B(O)O)[C@]21C

conformer	shape	relative energy (kcal/mol)
1	C1-P2-C4-O5 28°; C11-C13-C14-N15 56°; C13-C14-N15-H37 151°; C11-C13-B16-O17 -154°; C13-B16-O17-H39 -178°; P2 on C4 equatorial; N9 on C8 equatorial; C13 on C19 axial; C20 on C19 equatorial; O7 on C8 axial; Cl12 on C11 axial; C14 on C13 equatorial; B16 on C13 axial; C20 on C19 axial; C4 on C19 equatorial	0.00
2	C1-P2-C4-O5 40°; C11-C13-C14-N15 56°; C13-C14-N15-H37 -63°; C11-C13-B16-O17 -146°; C13-B16-O17-H39 -175°; P2 on C4 equatorial; N9 on C8 equatorial; C13 on C19 axial; C20 on C19 equatorial; O7 on C8 axial; Cl12 on C11 axial; C14 on C13 equatorial; B16 on C13 axial; C20 on C19 axial; C4 on C19 equatorial	1.53